## Bond lengths and angles, calculated (isolated molecules, atoms numbered as in the SMILES, hydrogens last)

### C#CCCn1cnc(Oc2[nH]cc3c2[C@@H](C=O)CC3)c1

bond: length (Å)
- C1#C2: 1.205
- C2-C3: 1.459
- C3-C4: 1.534
- C4-N5: 1.445
- N5:C6: 1.354
- C6:N7: 1.317
- N7:C8: 1.360
- C8-O9: 1.363
- O9-C10: 1.363
- C10:N11: 1.363
- N11:C12: 1.387
- C12:C13: 1.366
- C13:C14: 1.425
- C14-C15: 1.496
- C15-C16: 1.517
- C16=O17: 1.210
- C15-C18: 1.561
- C18-C19: 1.547
- C8:C20: 1.366
- C20:N5: 1.381
- C14:C10: 1.368
- C19-C13: 1.500

angle: value (degrees)
- C1-C2-C3: 173.4
- C2-C3-C4: 110.7
- C3-C4-N5: 111.9
- C4-N5-C6: 125.8
- C4-N5-C20: 126.3
- C6-N5-C20: 106.9
- N5-C6-N7: 112.5
- C6-N7-C8: 104.2
- N7-C8-O9: 122.2
- N7-C8-C20: 112.0
- O9-C8-C20: 125.7
- C8-O9-C10: 114.7
- O9-C10-N11: 116.6
- O9-C10-C14: 134.8

### C#CCN(C#N)[C@@H]1C[C@@]1(N)/C(=N/c1cnncn1)OC

bond: length (Å)
- C1#C2: 1.204
- C2-C3: 1.465
- C3-N4: 1.469
- N4-C5: 1.347
- C5#N6: 1.161
- N4-C7: 1.439
- C7-C8: 1.500
- C8-C9: 1.493
- C9-N10: 1.431
- C9-C11: 1.490
- C11=N12: 1.274
- N12-C13: 1.375
- C13:C14: 1.411
- C14:N15: 1.316
- N15:N16: 1.345
- N16:C17: 1.322
- C17:N18: 1.343
- C11-O19: 1.330
- O19-C20: 1.430
- C9-C7: 1.530
- N18:C13: 1.324

angle: value (degrees)
- C1-C2-C3: 177.9
- C2-C3-N4: 113.1
- C3-N4-C5: 115.5
- C3-N4-C7: 115.6
- C5-N4-C7: 114.8
- N4-C5-N6: 176.8
- N4-C7-C8: 116.7
- N4-C7-C9: 116.1
- C8-C7-C9: 59.0
- C7-C8-C9: 61.5
- C8-C9-N10: 119.1
- C8-C9-C11: 117.5
- C8-C9-C7: 59.5
- N10-C9-C11: 114.7

### C#CCN(C#N)[C@@H]1C[C@]1(N)/C(=N/c1cnncn1)OC

bond: length (Å)
- C1#C2: 1.205
- C2-C3: 1.465
- C3-N4: 1.463
- N4-C5: 1.331
- C5#N6: 1.163
- N4-C7: 1.431
- C7-C8: 1.483
- C8-C9: 1.514
- C9-N10: 1.429
- C9-C11: 1.491
- C11=N12: 1.271
- N12-C13: 1.374
- C13:C14: 1.413
- C14:N15: 1.316
- N15:N16: 1.343
- N16:C17: 1.323
- C17:N18: 1.342
- C11-O19: 1.332
- O19-C20: 1.431
- C9-C7: 1.536
- N18:C13: 1.325

angle: value (degrees)
- C1-C2-C3: 177.4
- C2-C3-N4: 113.1
- C3-N4-C5: 117.9
- C3-N4-C7: 117.4
- C5-N4-C7: 121.6
- N4-C5-N6: 178.1
- N4-C7-C8: 121.9
- N4-C7-C9: 126.2
- C8-C7-C9: 60.2
- C7-C8-C9: 61.6
- C8-C9-N10: 115.5
- C8-C9-C11: 118.1
- C8-C9-C7: 58.2
- N10-C9-C11: 117.9

### C#CCN(C)[C@@]1(C#N)[C@@H]2C[C@@H]2SC[C@]1(C=C)O[C@@H]1CCCCN1

bond: length (Å)
- C1#C2: 1.206
- C2-C3: 1.463
- C3-N4: 1.476
- N4-C5: 1.464
- N4-C6: 1.471
- C6-C7: 1.483
- C7#N8: 1.158
- C6-C9: 1.525
- C9-C10: 1.496
- C10-C11: 1.511
- C11-S12: 1.772
- S12-C13: 1.824
- C13-C14: 1.536
- C14-C15: 1.509
- C15=C16: 1.331
- C14-O17: 1.420
- O17-C18: 1.449
- C18-C19: 1.529
- C19-C20: 1.524
- C20-C21: 1.535
- C21-C22: 1.533
- C22-N23: 1.460
- C14-C6: 1.573
- N23-C18: 1.435
- C11-C9: 1.499

angle: value (degrees)
- C1-C2-C3: 179.1
- C2-C3-N4: 110.4
- C3-N4-C5: 107.1
- C3-N4-C6: 114.7
- C5-N4-C6: 114.1
- N4-C6-C7: 109.4
- N4-C6-C9: 108.4
- N4-C6-C14: 111.8
- C7-C6-C9: 111.5
- C7-C6-C14: 109.7
- C9-C6-C14: 105.9
- C6-C7-N8: 173.9
- C6-C9-C10: 124.8
- C6-C9-C11: 120.6

### C#CCN(C)[C@]1(COc2ccsc2)[C@@H]2CCO[C@@H]21

bond: length (Å)
- C1#C2: 1.206
- C2-C3: 1.466
- C3-N4: 1.461
- N4-C5: 1.451
- N4-C6: 1.430
- C6-C7: 1.503
- C7-O8: 1.421
- O8-C9: 1.356
- C9:C10: 1.425
- C10:C11: 1.362
- C11:S12: 1.710
- S12:C13: 1.717
- C6-C14: 1.523
- C14-C15: 1.513
- C15-C16: 1.538
- C16-O17: 1.437
- O17-C18: 1.391
- C18-C6: 1.509
- C13:C9: 1.370
- C18-C14: 1.497

angle: value (degrees)
- C1-C2-C3: 179.4
- C2-C3-N4: 110.8
- C3-N4-C5: 112.7
- C3-N4-C6: 114.0
- C5-N4-C6: 113.6
- N4-C6-C7: 119.4
- N4-C6-C14: 117.1
- N4-C6-C18: 118.0
- C7-C6-C14: 113.6
- C7-C6-C18: 115.3
- C14-C6-C18: 59.2
- C6-C7-O8: 108.9
- C7-O8-C9: 115.1
- O8-C9-C10: 119.2

### C#CCN(C)[C@@H]1N[C@@H](N)C[C@@H](C(=O)O)[C@H]1NO

bond: length (Å)
- C1#C2: 1.206
- C2-C3: 1.474
- C3-N4: 1.461
- N4-C5: 1.457
- N4-C6: 1.474
- C6-N7: 1.448
- N7-C8: 1.456
- C8-N9: 1.450
- C8-C10: 1.525
- C10-C11: 1.526
- C11-C12: 1.507
- C12=O13: 1.202
- C12-O14: 1.352
- C11-C15: 1.533
- C15-N16: 1.460
- N16-O17: 1.441
- C15-C6: 1.535

angle: value (degrees)
- C1-C2-C3: 177.4
- C2-C3-N4: 114.6
- C3-N4-C5: 110.2
- C3-N4-C6: 113.5
- C5-N4-C6: 110.9
- N4-C6-N7: 112.4
- N4-C6-C15: 111.3
- N7-C6-C15: 106.6
- C6-N7-C8: 114.4
- N7-C8-N9: 106.5
- N7-C8-C10: 107.8
- N9-C8-C10: 115.0
- C8-C10-C11: 111.3
- C10-C11-C12: 111.3